## Conformers of OB(O)[C@@H]1C[C@H]2C[C@@]2(SC2CCCCCCC2)O1, calculated (gas phase, atoms numbered as in the SMILES, hydrogens last, ±0.4 kJ/mol)

| conformer | shape | relative energy (kJ/mol) |
| --- | --- | --- |
| 1 | H19-O1-B2-O3 177°; O1-B2-O3-H20 0°; O1-B2-C4-C5 112°; C7-C8-S9-C10 67°; C8-S9-C10-C11 59° | 0.00 |
| 2 | H19-O1-B2-O3 1°; O1-B2-O3-H20 -179°; O1-B2-C4-C5 -66°; C7-C8-S9-C10 -130°; C8-S9-C10-C11 169°; hydrogen bond O3-H···O18 2.14 Å | 4.46 |
| 3 | H19-O1-B2-O3 176°; O1-B2-O3-H20 -1°; O1-B2-C4-C5 101°; C7-C8-S9-C10 91°; C8-S9-C10-C11 -73° | 11.23 |
| 4 | H19-O1-B2-O3 177°; O1-B2-O3-H20 178°; O1-B2-C4-C5 100°; C7-C8-S9-C10 92°; C8-S9-C10-C11 168° | 17.39 |
| 5 | H19-O1-B2-O3 -2°; O1-B2-O3-H20 178°; O1-B2-C4-C5 59°; C7-C8-S9-C10 -161°; C8-S9-C10-C11 62° | 20.50 |